Bond dissociation enthalpies of O=C1CC1C1CCC1 (calculated, isolated molecules, 298.15 K, some bonds left out, ±0.02 eV):

| bond | radicals formed | bond dissociation enthalpy (eV) |
| --- | --- | --- |
| C-H | O=C1CC1[C]1CCC1 + [H] | 4.155 |
| C-H | O=C1C[C]1C1CCC1 + [H] | 4.169 |
| C-H | O=C1CC1C1C[CH]C1 + [H] | 4.354 |
| C-H | O=C1CC1C1[CH]CC1 + [H] | 4.360 |